## Computed conformers (isolated molecules, atoms numbered as in the SMILES, hydrogens last, from a machine-learned potential, ±0.4 kJ/mol)

### CN(/C=C\CCO)CC1CC1

conformer  shape                                                                                     relative energy (kJ/mol)
1          C1-N2-C3-C4 4°; C3-C4-C5-C6 90°; C4-C5-C6-O7 -61°; C5-C6-O7-H21 54°; C1-N2-C8-C9 -72°     0.00
2          C1-N2-C3-C4 87°; C3-C4-C5-C6 69°; C4-C5-C6-O7 -75°; C5-C6-O7-H21 30°; C1-N2-C8-C9 -169°   3.49
3          C1-N2-C3-C4 10°; C3-C4-C5-C6 96°; C4-C5-C6-O7 -60°; C5-C6-O7-H21 55°; C1-N2-C8-C9 67°     3.72
4          C1-N2-C3-C4 105°; C3-C4-C5-C6 51°; C4-C5-C6-O7 -80°; C5-C6-O7-H21 48°; C1-N2-C8-C9 -171°  4.26
5          C1-N2-C3-C4 103°; C3-C4-C5-C6 -12°; C4-C5-C6-O7 67°; C5-C6-O7-H21 -70°; C1-N2-C8-C9 -65°  5.61

### CN(/C=C/CCO)C[C@@H]1CO1

conformer  shape                                                                                                                  relative energy (kJ/mol)
1          C1-N2-C3-C4 -7°; C3-C4-C5-C6 103°; C4-C5-C6-O7 -62°; C5-C6-O7-H21 49°; C1-N2-C8-C9 -65°                                0.00
2          C1-N2-C3-C4 8°; C3-C4-C5-C6 113°; C4-C5-C6-O7 -60°; C5-C6-O7-H21 45°; C1-N2-C8-C9 68°                                  3.59
3          C1-N2-C3-C4 -7°; C3-C4-C5-C6 105°; C4-C5-C6-O7 -62°; C5-C6-O7-H21 49°; C1-N2-C8-C9 -71°                                4.70
4          C1-N2-C3-C4 5°; C3-C4-C5-C6 20°; C4-C5-C6-O7 64°; C5-C6-O7-H21 -60°; C1-N2-C8-C9 71°; hydrogen bond O7-H···O11 2.20 Å  4.84
5          C1-N2-C3-C4 -162°; C3-C4-C5-C6 105°; C4-C5-C6-O7 -61°; C5-C6-O7-H21 47°; C1-N2-C8-C9 81°                               4.89

### CN(/C=C/CCO)CCF

conformer  shape                                                                                     relative energy (kJ/mol)
1          C1-N2-C3-C4 6°; C3-C4-C5-C6 -103°; C4-C5-C6-O7 62°; C5-C6-O7-H20 -49°; C1-N2-C8-C9 72°    0.00
2          C1-N2-C3-C4 8°; C3-C4-C5-C6 -105°; C4-C5-C6-O7 61°; C5-C6-O7-H20 -46°; C1-N2-C8-C9 67°    2.67
3          C1-N2-C3-C4 -158°; C3-C4-C5-C6 104°; C4-C5-C6-O7 -61°; C5-C6-O7-H20 48°; C1-N2-C8-C9 76°  3.49
4          C1-N2-C3-C4 -5°; C3-C4-C5-C6 109°; C4-C5-C6-O7 176°; C5-C6-O7-H20 179°; C1-N2-C8-C9 -72°  7.74
5          C1-N2-C3-C4 7°; C3-C4-C5-C6 117°; C4-C5-C6-O7 175°; C5-C6-O7-H20 62°; C1-N2-C8-C9 72°     8.29

### CN(/C=C/CCO)CF

conformer  shape                                                                                    relative energy (kJ/mol)
1          C1-N2-C3-C4 8°; C3-C4-C5-C6 108°; C4-C5-C6-O7 -63°; C5-C6-O7-H19 50°; C1-N2-C8-F9 71°    0.00
2          C1-N2-C3-C4 9°; C3-C4-C5-C6 125°; C4-C5-C6-O7 63°; C5-C6-O7-H19 -177°; C1-N2-C8-F9 70°   7.21
3          C1-N2-C3-C4 9°; C3-C4-C5-C6 118°; C4-C5-C6-O7 176°; C5-C6-O7-H19 179°; C1-N2-C8-F9 70°   7.40
4          C1-N2-C3-C4 -6°; C3-C4-C5-C6 -20°; C4-C5-C6-O7 -63°; C5-C6-O7-H19 44°; C1-N2-C8-F9 -70°  8.47
5          C1-N2-C3-C4 7°; C3-C4-C5-C6 4°; C4-C5-C6-O7 179°; C5-C6-O7-H19 -179°; C1-N2-C8-F9 71°    12.88